Computed conformers (gas phase, atoms numbered as in the SMILES, hydrogens last, machine-learned potential, ±0.4 kJ/mol)

**O=C(O)[C@@H]1CCCC[C@H](C(F)(F)F)CO1**

conformer,shape,energy above the lowest (kJ/mol)
1,O1-C2-O3-H16 179°; O1-C2-C4-C5 -48°; C8-C9-C10-F11 -177°; hydrogen bond O3-H···O15 1.87 Å,0.00
2,O1-C2-O3-H16 -180°; O1-C2-C4-C5 -62°; C8-C9-C10-F11 176°; hydrogen bond O3-H···O15 1.90 Å,1.36
3,O1-C2-O3-H16 -180°; O1-C2-C4-C5 -68°; C8-C9-C10-F11 -57°; hydrogen bond O3-H···O15 1.95 Å,5.68
4,O1-C2-O3-H16 -179°; O1-C2-C4-C5 -57°; C8-C9-C10-F11 171°; hydrogen bond O3-H···O15 1.88 Å,5.72
5,O1-C2-O3-H16 1°; O1-C2-C4-C5 -10°; C8-C9-C10-F11 57°,7.53

**O=C(O)[C@@H]1CCCC[C@@H](CCC[C@@H]2COCN2)[C@@H](OC(F)(F)F)C1**

conformer,shape,energy above the lowest (kJ/mol)
1,O1-C2-O3-H25 0°; O1-C2-C4-C5 -124°; C8-C9-C10-C11 -59°; C9-C10-C11-C12 -61°; C10-C11-C12-C13 -177°,0.00
2,O1-C2-O3-H25 0°; O1-C2-C4-C5 -125°; C8-C9-C10-C11 -170°; C9-C10-C11-C12 60°; C10-C11-C12-C13 178°,2.96
3,O1-C2-O3-H25 1°; O1-C2-C4-C5 2°; C8-C9-C10-C11 -62°; C9-C10-C11-C12 -176°; C10-C11-C12-C13 179°,4.48
4,O1-C2-O3-H25 1°; O1-C2-C4-C5 12°; C8-C9-C10-C11 -55°; C9-C10-C11-C12 -60°; C10-C11-C12-C13 -173°,5.25
5,O1-C2-O3-H25 -1°; O1-C2-C4-C5 101°; C8-C9-C10-C11 -162°; C9-C10-C11-C12 58°; C10-C11-C12-C13 51°,7.74

**O=C(O)[C@@H]1CCCC[C@@H](CCC[C@@H]2COCN2)[C@H](OC(F)(F)F)C1**

conformer,shape,energy above the lowest (kJ/mol)
1,O1-C2-O3-H25 -1°; O1-C2-C4-C5 -117°; C8-C9-C10-C11 -79°; C9-C10-C11-C12 -71°; C10-C11-C12-C13 -73°,0.00
2,O1-C2-O3-H25 2°; O1-C2-C4-C5 14°; C8-C9-C10-C11 59°; C9-C10-C11-C12 175°; C10-C11-C12-C13 63°,1.64
3,O1-C2-O3-H25 1°; O1-C2-C4-C5 -7°; C8-C9-C10-C11 -65°; C9-C10-C11-C12 175°; C10-C11-C12-C13 64°,4.35
4,O1-C2-O3-H25 -1°; O1-C2-C4-C5 105°; C8-C9-C10-C11 -146°; C9-C10-C11-C12 -175°; C10-C11-C12-C13 -71°,5.55
5,O1-C2-O3-H25 -1°; O1-C2-C4-C5 -113°; C8-C9-C10-C11 -76°; C9-C10-C11-C12 -179°; C10-C11-C12-C13 -172°,5.59

**O=C(O)[C@@H]1CCCC[C@@H](CCC[C@H]2COCN2)[C@@H](OC(F)(F)F)C1**

conformer,shape,energy above the lowest (kJ/mol)
1,O1-C2-O3-H25 -1°; O1-C2-C4-C5 108°; C8-C9-C10-C11 -167°; C9-C10-C11-C12 -176°; C10-C11-C12-C13 -58°,0.00
2,O1-C2-O3-H25 1°; O1-C2-C4-C5 32°; C8-C9-C10-C11 -73°; C9-C10-C11-C12 -77°; C10-C11-C12-C13 167°,1.81
3,O1-C2-O3-H25 1°; O1-C2-C4-C5 21°; C8-C9-C10-C11 -71°; C9-C10-C11-C12 178°; C10-C11-C12-C13 177°,1.82
4,O1-C2-O3-H25 1°; O1-C2-C4-C5 32°; C8-C9-C10-C11 -170°; C9-C10-C11-C12 63°; C10-C11-C12-C13 62°,6.54
5,O1-C2-O3-H25 0°; O1-C2-C4-C5 109°; C8-C9-C10-C11 -70°; C9-C10-C11-C12 -180°; C10-C11-C12-C13 179°,13.03

**O=C(O)[C@@H]1CCCC[C@@H](CCC[C@H]2COCN2)[C@H](OC(F)(F)F)C1**

conformer,shape,energy above the lowest (kJ/mol)
1,O1-C2-O3-H25 -1°; O1-C2-C4-C5 99°; C8-C9-C10-C11 -61°; C9-C10-C11-C12 -63°; C10-C11-C12-C13 -68°,0.00
2,O1-C2-O3-H25 2°; O1-C2-C4-C5 5°; C8-C9-C10-C11 -67°; C9-C10-C11-C12 -172°; C10-C11-C12-C13 -177°,5.73
3,O1-C2-O3-H25 0°; O1-C2-C4-C5 2°; C8-C9-C10-C11 -165°; C9-C10-C11-C12 173°; C10-C11-C12-C13 59°,8.63
4,O1-C2-O3-H25 -1°; O1-C2-C4-C5 96°; C8-C9-C10-C11 -69°; C9-C10-C11-C12 -58°; C10-C11-C12-C13 -52°,11.18
5,O1-C2-O3-H25 0°; O1-C2-C4-C5 -100°; C8-C9-C10-C11 -70°; C9-C10-C11-C12 177°; C10-C11-C12-C13 -170°,14.75

**O=C(O)[C@@H]1CCCC[C@@H](CCc2ncccn2)C1**

conformer,shape,energy above the lowest (kJ/mol)
1,O1-C2-O3-H19 1°; O1-C2-C4-C5 18°; C8-C9-C10-C11 -174°; C9-C10-C11-C12 55°; C10-C11-C12-N13 -110°,0.00
2,O1-C2-O3-H19 0°; O1-C2-C4-C5 -131°; C8-C9-C10-C11 -67°; C9-C10-C11-C12 -59°; C10-C11-C12-N13 -70°,2.61
3,O1-C2-O3-H19 -1°; O1-C2-C4-C5 98°; C8-C9-C10-C11 -56°; C9-C10-C11-C12 -177°; C10-C11-C12-N13 88°,2.65
4,O1-C2-O3-H19 1°; O1-C2-C4-C5 21°; C8-C9-C10-C11 -163°; C9-C10-C11-C12 178°; C10-C11-C12-N13 -75°,3.04
5,O1-C2-O3-H19 -1°; O1-C2-C4-C5 -124°; C8-C9-C10-C11 -171°; C9-C10-C11-C12 56°; C10-C11-C12-N13 70°,3.14